# Acidities of Oc1ncsn1 (calculated, isolated molecules, 298.15 K, ±0.4 kcal/mol)

ion formed	atom	deprotonation enthalpy (kcal/mol)
[O-]c1ncsn1	O	338.7